Calculated conformers (gas phase, atoms numbered as in the SMILES, hydrogens last, ±0.1 kcal/mol)

**C=CC[C@H](C=C)C[C@@H](C=C)CC=C**

conformer	shape	energy above the lowest (kcal/mol)
1	C1-C2-C3-C4 121°; C2-C3-C4-C5 -62°; C3-C4-C5-C6 121°; C3-C4-C7-C8 -173°; C4-C7-C8-C9 71°	0.00
2	C1-C2-C3-C4 -119°; C2-C3-C4-C5 -63°; C3-C4-C5-C6 120°; C3-C4-C7-C8 -59°; C4-C7-C8-C9 -179°	0.18
3	C1-C2-C3-C4 -113°; C2-C3-C4-C5 67°; C3-C4-C5-C6 119°; C3-C4-C7-C8 -53°; C4-C7-C8-C9 177°	0.35
4	C1-C2-C3-C4 -119°; C2-C3-C4-C5 -66°; C3-C4-C5-C6 -20°; C3-C4-C7-C8 -178°; C4-C7-C8-C9 58°	0.44
5	C1-C2-C3-C4 116°; C2-C3-C4-C5 61°; C3-C4-C5-C6 111°; C3-C4-C7-C8 -176°; C4-C7-C8-C9 61°	0.57

**C=CC[C@H](C=C)C[C@H](C=C)CCO**

conformer	shape	energy above the lowest (kcal/mol)
1	C1-C2-C3-C4 -114°; C2-C3-C4-C5 -58°; C3-C4-C5-C6 -102°; C3-C4-C7-C8 -175°; C4-C7-C8-C9 -178°	0.00
2	C1-C2-C3-C4 -112°; C2-C3-C4-C5 64°; C3-C4-C5-C6 116°; C3-C4-C7-C8 -173°; C4-C7-C8-C9 -179°	0.28
3	C1-C2-C3-C4 -119°; C2-C3-C4-C5 -169°; C3-C4-C5-C6 -13°; C3-C4-C7-C8 -176°; C4-C7-C8-C9 180°	0.28
4	C1-C2-C3-C4 134°; C2-C3-C4-C5 -66°; C3-C4-C5-C6 -11°; C3-C4-C7-C8 -63°; C4-C7-C8-C9 -55°	0.67
5	C1-C2-C3-C4 -114°; C2-C3-C4-C5 70°; C3-C4-C5-C6 -113°; C3-C4-C7-C8 -165°; C4-C7-C8-C9 -175°	0.98

**C=CC[C@H](C=C)C[C@@H](C=C)CCO**

conformer	shape	energy above the lowest (kcal/mol)
1	C1-C2-C3-C4 118°; C2-C3-C4-C5 -62°; C3-C4-C5-C6 -113°; C3-C4-C7-C8 -169°; C4-C7-C8-C9 59°	0.00
2	C1-C2-C3-C4 -120°; C2-C3-C4-C5 -66°; C3-C4-C5-C6 116°; C3-C4-C7-C8 -71°; C4-C7-C8-C9 166°	0.16
3	C1-C2-C3-C4 -121°; C2-C3-C4-C5 -169°; C3-C4-C5-C6 -11°; C3-C4-C7-C8 -174°; C4-C7-C8-C9 57°	0.17
4	C1-C2-C3-C4 -119°; C2-C3-C4-C5 -174°; C3-C4-C5-C6 124°; C3-C4-C7-C8 56°; C4-C7-C8-C9 71°	1.15
5	C1-C2-C3-C4 -1°; C2-C3-C4-C5 -71°; C3-C4-C5-C6 -5°; C3-C4-C7-C8 -58°; C4-C7-C8-C9 -177°	1.33

**C=CC[C@H](C=C)C[C@H](C=C)CF**

conformer	shape	energy above the lowest (kcal/mol)
1	C1-C2-C3-C4 -119°; C2-C3-C4-C5 -62°; C3-C4-C5-C6 118°; C3-C4-C7-C8 -61°; C4-C7-C8-C9 -56°	0.00
2	C1-C2-C3-C4 -122°; C2-C3-C4-C5 -174°; C3-C4-C5-C6 111°; C3-C4-C7-C8 -180°; C4-C7-C8-C9 -94°	1.09
3	C1-C2-C3-C4 -112°; C2-C3-C4-C5 63°; C3-C4-C5-C6 115°; C3-C4-C7-C8 -178°; C4-C7-C8-C9 -175°	1.34
4	C1-C2-C3-C4 119°; C2-C3-C4-C5 68°; C3-C4-C5-C6 -117°; C3-C4-C7-C8 -163°; C4-C7-C8-C9 -159°	1.69
5	C1-C2-C3-C4 123°; C2-C3-C4-C5 -59°; C3-C4-C5-C6 125°; C3-C4-C7-C8 -57°; C4-C7-C8-C9 -53°	1.96

**C=CC[C@H](C=C)C[C@@H](C=C)CF**

conformer	shape	energy above the lowest (kcal/mol)
1	C1-C2-C3-C4 -117°; C2-C3-C4-C5 -171°; C3-C4-C5-C6 120°; C3-C4-C7-C8 -168°; C4-C7-C8-C9 74°	0.00
2	C1-C2-C3-C4 -115°; C2-C3-C4-C5 68°; C3-C4-C5-C6 -117°; C3-C4-C7-C8 -163°; C4-C7-C8-C9 69°	0.69
3	C1-C2-C3-C4 108°; C2-C3-C4-C5 -175°; C3-C4-C5-C6 119°; C3-C4-C7-C8 -172°; C4-C7-C8-C9 73°	0.76
4	C1-C2-C3-C4 133°; C2-C3-C4-C5 -65°; C3-C4-C5-C6 -18°; C3-C4-C7-C8 -178°; C4-C7-C8-C9 59°	1.08
5	C1-C2-C3-C4 -119°; C2-C3-C4-C5 -67°; C3-C4-C5-C6 -20°; C3-C4-C7-C8 -178°; C4-C7-C8-C9 58°	1.18

**C=CC[C@H](C=C)C[C@H](C=C)[N+](=O)[O-]**

conformer	shape	energy above the lowest (kcal/mol)
1	C1-C2-C3-C4 -126°; C2-C3-C4-C5 -177°; C3-C4-C5-C6 -3°; C3-C4-C7-C8 52°; C4-C7-C8-C9 -178°	0.00
2	C1-C2-C3-C4 -112°; C2-C3-C4-C5 66°; C3-C4-C5-C6 126°; C3-C4-C7-C8 -170°; C4-C7-C8-C9 -179°	0.24
3	C1-C2-C3-C4 -126°; C2-C3-C4-C5 -177°; C3-C4-C5-C6 122°; C3-C4-C7-C8 49°; C4-C7-C8-C9 -177°	0.29
4	C1-C2-C3-C4 111°; C2-C3-C4-C5 -170°; C3-C4-C5-C6 -15°; C3-C4-C7-C8 -179°; C4-C7-C8-C9 176°	0.64
5	C1-C2-C3-C4 124°; C2-C3-C4-C5 73°; C3-C4-C5-C6 6°; C3-C4-C7-C8 -59°; C4-C7-C8-C9 -62°	0.67